**Reaction enthalpies from bond strengths (calculated, gas phase, 298.15 K, bond dissociation enthalpies in kcal/mol, machine-learned potential, ±0.5 kcal/mol)**

N#Cc1csc(C(N)=O)n1 + CCl → CC(N)=O + N#Cc1csc(Cl)n1; broken C-C in N#Cc1csc(C(N)=O)n1 103.6, C-Cl in CCl 83.6; formed C-C in CC(N)=O 87.7, C-Cl in N#Cc1csc(Cl)n1 93.2; ΔH 187.2 - 180.9 = 6.3 kcal/mol

N#Cc1csc(C2CC2)n1 + CCl → CC#N + Clc1csc(C2CC2)n1; broken C-C in N#Cc1csc(C2CC2)n1 133.4, C-Cl in CCl 83.6; formed C-C in CC#N 122.3, C-Cl in Clc1csc(C2CC2)n1 97.0; ΔH 217.0 - 219.3 = -2.3 kcal/mol